**Reaction enthalpies from bond strengths, computed (gas phase, 298.15 K, bond dissociation enthalpies in kcal/mol, ±0.5 kcal/mol)**

NC(O)Cc1ccco1 + C (methane) -> CN (methylamine) + OCCc1ccco1 (2-(2-hydroxyethyl)furan): ΔH 14.5 kcal/mol
  broken: N-C in NC(O)Cc1ccco1 89.5, C-H in C (methane) 104.7
  formed: N-C in CN (methylamine) 84.2, C-H in OCCc1ccco1 (2-(2-hydroxyethyl)furan) 95.5

ON=CS + [H][H] (hydrogen) -> C=NO + S (hydrogen sulfide): ΔH -7.8 kcal/mol
  broken: C-S in ON=CS 84.3, H-H in [H][H] (hydrogen) 104.1
  formed: C-H in C=NO 105.3, S-H in S (hydrogen sulfide) 90.9

CC(=O)CC=COO + BrBr (bromine) -> CC(=O)Br + OOC=CCBr: ΔH -9.5 kcal/mol
  broken: C-C in CC(=O)CC=COO 69.6, Br-Br in BrBr (bromine) 46.0
  formed: C-Br in CC(=O)Br 69.3, C-Br in OOC=CCBr 55.8